## Calculated interaction energies (gas phase, molecules kept rigid in the shapes that they have in contact, zero with the same shapes far apart, from a machine-learned potential, ±0.1 kcal/mol)

### CCC(C)(O)O and formaldehyde (C=O), H···O

distance (Å): interaction energy (kcal/mol)
1.57: -1.1
1.77: -4.7
1.97: -5.5
2.17: -5.1
2.37: -4.3
2.67: -3.2
2.97: -2.3
3.47: -1.3
3.97: -0.8
4.97: -0.3
5.97: -0.2
7.97: -0.1

### BCCC(=O)O and acetylene (C#C), H···C

1.88: -2.4
2.08: -4.5
2.28: -5.0
2.48: -4.7
2.68: -4.1
2.98: -3.1
3.28: -2.3
3.78: -1.4
4.28: -0.8
5.28: -0.3
6.28: -0.1
8.28: 0.0

### CCOCOC and formaldehyde (C=O), O···C

2.87: -1.7
3.07: -3.6
3.27: -4.0
3.47: -3.8
3.67: -3.3
3.97: -2.6
4.27: -1.9
4.77: -1.2
5.27: -0.8
6.27: -0.3
7.27: -0.2
9.27: -0.1